Geometry and vibrations of N[C@H]1CC[C@@H](Br)CC1, C6H12BrN (calculated, isolated molecules, Å, at the energy minimum):

Frequencies (harmonic, cm-1): 83, 176, 199, 242, 315, 331, 350, 430, 466, 470, 536, 702, 790, 813, 867, 883, 928, 942, 994, 1048, 1050, 1093, 1104, 1130, 1168, 1174, 1219, 1243, 1294, 1304, 1337, 1354, 1373, 1382, 1392, 1394, 1431, 1476, 1487, 1488, 1503, 1658, 3005, 3011, 3016, 3029, 3034, 3077, 3095, 3097, 3098, 3118, 3484, 3571
Zero-point energy: 4.851 eV
Entropy at 298.15 K (vibrations below 60 cm^-1 counted as 60): 376.7 J/(mol K)
Rotational constants (GHz): 2.573, 0.796, 0.788

20
N[C@H]1CC[C@@H](Br)CC1 C6H12BrN
H -0.22 -1.73 -0.54
H -0.56 0.22 1.76
H 1.08 -1.58 2.07
C -0.53 1.54 -0.74
H 0.27 0.20 -2.16
C 0.19 -1.14 0.29
H -2.02 0.06 -0.92
H 2.05 -0.77 -0.75
H 1.47 -2.62 0.89
N 0.70 -2.09 1.28
H -1.70 -1.03 1.28
C -0.95 -0.34 0.90
C -1.56 0.63 -0.10
Br 0.10 2.86 0.59
H 1.40 1.46 -1.68
H 1.70 0.37 0.54
H -0.98 2.17 -1.50
C 1.25 -0.19 -0.28
C 0.65 0.77 -1.30
H -2.35 1.22 0.36